## Isomers, computed (gas phase, 298.15 K)

### C9H7F4N (±0.03 eV)

isomer	enthalpy above the lowest of these (eV)
FC/N=C/c1ccc(C(F)(F)F)cc1	0.000
Fc1ccc(N2C[C@H]2C(F)(F)F)cc1	0.859
F[C@H]1CN1c1ccc(C(F)(F)F)cc1	0.924

### C5H6F3NO2 (±0.02 eV)

isomer	enthalpy above the lowest of these (eV)
CO[C@](O)(CC#N)C(F)(F)F	0.000
O/N=C(\CC(F)(F)F)[C@H]1CO1	2.059
O/N=C(\C[C@H]1CO1)C(F)(F)F	2.293

### C4H7FS (±0.013 eV)

isomer	enthalpy above the lowest of these (eV)
CCC(=S)CF	0.000
C=C[C@H](F)CS	0.032
FC/C=C/CS	0.114
CSC/C=C\F	0.137

### C9H8O3 (±0.01 eV)

isomer	enthalpy above the lowest of these (eV)
C#CC(=O)/C(=C/C=C)OC(C)=O	0.000
C#CC(=O)/C(=C\C=C)OC(C)=O	0.149

### C6H10N3PS (±0.02 eV)

isomer	enthalpy above the lowest of these (eV)
CP(C)Nc1cc(S)cnn1	0.000
CP(C)CSc1cnncn1	0.666
CSc1nnncc1P(C)C	1.310

### C9H15F2OP (±0.02 eV)

isomer	enthalpy above the lowest of these (eV)
C=CC[P@](C)[C@@H]1C[C@H](F)[C@@H](F)CO1	0.000
C=C[C@H](OC/C=C/P(C)C)C(F)F	0.613
C=C[C@H](OC/C=C/C(F)F)P(C)C	0.642

### C11H14ClF3N2O6S (±0.015 eV)

isomer	enthalpy above the lowest of these (eV)
CC(=O)N[C@H](Cl)Oc1c(S[C@H](O)OC(F)(F)F)oc(O)c1N(C)C	0.000
CC(=O)N[C@H](Cl)Oc1c(S[C@@H](O)OC(F)(F)F)oc(O)c1N(C)C	0.009

### C12H17F4NO3 (±0.013 eV)

isomer	enthalpy above the lowest of these (eV)
O=C([C@H]1CNC[C@](F)(OC(F)(F)F)C1)[C@@H]1CCCCO1	0.000
O=C([C@H]1CNC[C@@](F)(OC(F)(F)F)C1)[C@@H]1CCCCO1	0.004
O=C([C@H]1CNC[C@](F)(OC(F)(F)F)C1)[C@H]1CCCCO1	0.083
O=C([C@H]1CNC[C@@](F)(OC(F)(F)F)C1)[C@H]1CCCCO1	0.263